Acidities of C#CCN1C=CC=CC1, computed (isolated molecules, 298.15 K, from a machine-learned potential, ±0.02 eV)

| ion formed | atom | deprotonation enthalpy (eV) |
| --- | --- | --- |
| [C-]#CCN1C=CC=CC1 | C | 16.157 |